Calculated reaction enthalpies from bond strengths (gas phase, 298.15 K, bond dissociation enthalpies in kJ/mol, from a machine-learned potential, ±1.6 kJ/mol)

CC(O)Cl + Cl → ClCl + CCO; broken Cl-C in CC(O)Cl 353.2, Cl-H in Cl 431.1; formed Cl-Cl in ClCl 242.0, C-H in CCO 396.2; ΔH 784.3 - 638.2 = 146.1 kJ/mol

CC(O)F + [H][H] → CCF + O; broken C-O in CC(O)F 436.0, H-H in [H][H] 435.4; formed C-H in CCF 415.0, O-H in O 496.4; ΔH 871.4 - 911.4 = -40.0 kJ/mol